**Isomers of C14H25NOSi (calculated, isolated molecules, 298.15 K, from a machine-learned potential, ±1.1 kJ/mol)**

| isomer | ΔH relative to the lowest isomer listed (kJ/mol) |
| --- | --- |
| C[Si](C)(C)[C@@H]1CCC[C@H]1C#CN1CCCOC1 | 0.0 |
| C[Si](C)(C)[C@@H]1CCC[C@@H]1C#CN1CCCOC1 | 1.4 |